# Vibrations (computed, isolated molecules, harmonic)

## CC(C)[C@H]1CCC[C@H](N(C)C)N1, C10H22N2

Frequencies (harmonic, cm-1): 50, 61, 79, 126, 181, 206, 228, 236, 245, 257, 322, 342, 356, 382, 411, 417, 454, 473, 491, 533, 554, 676, 768, 807, 850, 871, 888, 918, 929, 947, 975, 977, 1008, 1029, 1067, 1080, 1088, 1112, 1118, 1137, 1166, 1176, 1191, 1196, 1209, 1241, 1259, 1281, 1300, 1306, 1344, 1354, 1362, 1368, 1380, 1390, 1397, 1405, 1414, 1423, 1438, 1470, 1480, 1487, 1490, 1493, 1495, 1501, 1507, 1508, 1514, 1518, 1526, 1533, 2918, 2924, 2934, 2939, 3021, 3023, 3026, 3032, 3039, 3058, 3081, 3084, 3088, 3095, 3096, 3102, 3107, 3108, 3124, 3125, 3138, 3578
Zero-point energy: 199.3 kcal/mol
Entropy at 298.15 K (vibrations below 60 cm^-1 counted as 60): 470.8 J/(mol K)
Rotational constants (GHz): 1.416, 0.655, 0.517

## CC(C)[C@H]1CCC[C@@H](N(C)C)N1, C10H22N2

Frequencies (harmonic, cm-1): 48, 70, 119, 130, 149, 205, 228, 248, 262, 272, 277, 300, 335, 349, 402, 406, 444, 451, 468, 536, 556, 598, 815, 832, 854, 882, 890, 929, 932, 942, 978, 982, 1007, 1068, 1072, 1084, 1111, 1125, 1127, 1149, 1161, 1187, 1188, 1201, 1207, 1244, 1255, 1292, 1308, 1323, 1340, 1352, 1361, 1368, 1383, 1384, 1404, 1411, 1419, 1423, 1438, 1464, 1476, 1484, 1487, 1492, 1493, 1501, 1509, 1510, 1513, 1514, 1527, 1532, 2882, 2917, 2951, 2960, 3019, 3025, 3027, 3030, 3033, 3042, 3069, 3076, 3076, 3094, 3098, 3098, 3104, 3113, 3116, 3126, 3140, 3532
Zero-point energy: 199.1 kcal/mol
Entropy at 298.15 K (vibrations below 60 cm^-1 counted as 60): 471.1 J/(mol K)
Rotational constants (GHz): 1.553, 0.550, 0.453

## CC(C)[C@H]1CCC[C@H](S)N1, C8H17NS

Frequencies (harmonic, cm-1): 34, 96, 117, 201, 221, 225, 244, 262, 309, 322, 368, 393, 416, 453, 478, 523, 640, 749, 790, 824, 848, 878, 888, 924, 934, 940, 976, 978, 1005, 1066, 1079, 1094, 1126, 1159, 1170, 1198, 1214, 1237, 1261, 1289, 1312, 1349, 1352, 1365, 1371, 1381, 1391, 1401, 1405, 1422, 1477, 1490, 1492, 1495, 1498, 1504, 1514, 1524, 2706, 3014, 3020, 3026, 3027, 3029, 3032, 3040, 3061, 3081, 3088, 3092, 3097, 3104, 3119, 3136, 3498
Zero-point energy: 152.7 kcal/mol
Entropy at 298.15 K (vibrations below 60 cm^-1 counted as 60): 430.2 J/(mol K)
Rotational constants (GHz): 1.760, 0.762, 0.595

## C[C@H]1CCC[C@H](Br)N1, C6H12BrN

Frequencies (harmonic, cm-1): 105, 122, 228, 236, 274, 310, 334, 442, 466, 484, 522, 684, 738, 803, 871, 881, 910, 978, 997, 1008, 1075, 1101, 1121, 1160, 1180, 1200, 1240, 1276, 1295, 1344, 1371, 1374, 1389, 1402, 1417, 1433, 1475, 1486, 1494, 1501, 1507, 1524, 2978, 3028, 3032, 3037, 3050, 3085, 3099, 3112, 3119, 3125, 3154, 3557
Zero-point energy: 111.7 kcal/mol
Entropy at 298.15 K (vibrations below 60 cm^-1 counted as 60): 378.6 J/(mol K)
Rotational constants (GHz): 2.239, 0.917, 0.775